Acidities (calculated, isolated molecules, 298.15 K, machine-learned potential, ±2 kJ/mol)

COc1ccc(C(=O)O)cc1

| ion formed | atom | deprotonation enthalpy (kJ/mol) |
| --- | --- | --- |
| COc1ccc(C(=O)[O-])cc1 | O | 1430.0 |

O=CCCc1ccco1

| ion formed | atom | deprotonation enthalpy (kJ/mol) |
| --- | --- | --- |
| O=C[CH-]Cc1ccco1 | C | 1505.8 |

C#Cc1ccc2nc(OC(C)=O)[nH]c2c1

| ion formed | atom | deprotonation enthalpy (kJ/mol) |
| --- | --- | --- |
| C#Cc1ccc2nc(OC(C)=O)[n-]c2c1 | N | 1371.7 |
| C#Cc1ccc2nc(OC([CH2-])=O)[nH]c2c1 | C | 1438.5 |
| [C-]#Cc1ccc2nc(OC(C)=O)[nH]c2c1 | C | 1553.1 |